Enthalpies of isomers, computed (gas phase, 298.15 K)

C8H9NO2Si (±0.9 kJ/mol):

isomer: enthalpy above the lowest of these (kJ/mol)
O=[N+]([O-])c1cccc(/C=C/[SiH3])c1: 0
O=[N+]([O-])c1cccc(/C=C\[SiH3])c1: 10

C10H14O2S (±2 kJ/mol):

CC[C@H](c1ccccc1)S(C)(=O)=O: 0
CCCc1cccc(S(C)(=O)=O)c1: 11
O=CC[C@H](CCO)Cc1cccs1: 55
OCCCSCOc1ccccc1: 59
C#C[C@H]1C[C@H](C(=O)O)CC[C@@H]1SC: 84
COC[C@H](c1ccccc1)[S@](C)=O: 114
C=C[C@H](S/C=C/C(=O)OC)C(=C)C: 142
C=C[C@H](C#CC)OC/C=C/[S@@](C)=O: 398

C16H23N3OS (±1.3 kJ/mol):

O=C(Nc1ccnnc1)[C@H]1CC[C@H]2CCCCCC[C@@H]2S1: 0
O=C(Nc1ccnnc1)[C@H]1CC[C@H]2CCCCCC[C@H]2S1: 7
O=C(Nc1ccnnc1)[C@H]1CC[C@@H]2CCCCCC[C@H]2S1: 10
O=C(Nc1ccnnc1)[C@H]1CC[C@@H]2CCCCCC[C@@H]2S1: 12